**Calculated conformers (gas phase, atoms numbered as in the SMILES, hydrogens last, machine-learned potential, ±0.4 kJ/mol)**

CON1C[C@H](C#N)CC1=O:

conformer: shape, energy above the lowest (kJ/mol)
1: C1-O2-N3-C4 -132°, 0.00
2: C1-O2-N3-C4 130°, 1.56
3: C1-O2-N3-C4 93°, 4.53
4: C1-O2-N3-C4 -94°, 8.95

18
CON1C[C@H](C#N)CC1=O conformer 1, 0.00 kJ/mol
C 0.507 -1.447 2.487
O 0.763 -0.202 1.835
N 0.159 -0.203 0.587
C 1.005 0.228 -0.507
C -0.026 0.282 -1.645
C 0.392 1.145 -2.744
N 0.725 1.840 -3.606
C -1.313 0.746 -0.942
C -1.126 0.301 0.497
O -1.922 0.362 1.400
H -0.561 -1.572 2.653
H 0.903 -2.272 1.897
H 1.028 -1.381 3.438
H 1.441 1.211 -0.310
H 1.800 -0.488 -0.692
H -0.167 -0.726 -2.035
H -2.222 0.343 -1.377
H -1.387 1.834 -0.936

18
CON1C[C@H](C#N)CC1=O conformer 2, 1.56 kJ/mol
C 1.263 -1.365 -2.052
O 0.956 -1.594 -0.675
N 0.324 -0.477 -0.156
C -0.909 -0.729 0.558
C -1.215 0.672 1.116
C -1.968 1.460 0.137
N -2.561 2.080 -0.637
C 0.183 1.273 1.360
C 1.102 0.499 0.432
O 2.276 0.683 0.231
H 0.351 -1.164 -2.614
H 1.723 -2.285 -2.396
H 1.960 -0.536 -2.148
H -0.757 -1.448 1.368
H -1.679 -1.098 -0.114
H -1.804 0.613 2.028
H 0.241 2.342 1.181
H 0.513 1.074 2.380

18
CON1C[C@H](C#N)CC1=O conformer 3, 4.53 kJ/mol
C -0.762 -2.072 -1.566
O -0.652 -2.032 -0.137
N -0.075 -0.853 0.270
C -0.925 0.268 0.605
C 0.123 1.254 1.150
C -0.297 2.646 1.027
N -0.633 3.746 0.913
C 1.398 0.916 0.359
C 1.223 -0.543 -0.023
O 2.044 -1.282 -0.516
H -1.270 -3.006 -1.783
H 0.227 -2.064 -2.018
H -1.360 -1.235 -1.927
H -1.439 0.672 -0.271
H -1.660 -0.018 1.352
H 0.286 1.037 2.205
H 1.459 1.496 -0.562
H 2.313 1.070 0.922

18
CON1C[C@H](C#N)CC1=O conformer 4, 8.95 kJ/mol
C -0.359 0.445 -2.658
O 0.033 -0.701 -1.892
N -0.031 -0.430 -0.547
C 1.159 0.018 0.137
C 0.674 0.028 1.601
C 0.948 -1.260 2.241
N 1.165 -2.275 2.750
C -0.842 0.279 1.488
C -1.213 -0.189 0.091
O -2.321 -0.297 -0.381
H 0.278 1.298 -2.422
H -1.405 0.680 -2.474
H -0.212 0.154 -3.693
H 1.460 1.020 -0.180
H 1.979 -0.675 -0.031
H 1.178 0.801 2.175
H -1.064 1.344 1.554
H -1.427 -0.241 2.240

CON1C[C@H](C(=O)O)CC1=O:

1: C1-O2-N3-C4 -134°; C4-C5-C6-O7 -113°; C5-C6-O8-H18 -179°, 0.00
2: C1-O2-N3-C4 -133°; C4-C5-C6-O7 -1°; C5-C6-O8-H18 180°, 0.77
3: C1-O2-N3-C4 126°; C4-C5-C6-O7 5°; C5-C6-O8-H18 -179°, 0.87
4: C1-O2-N3-C4 134°; C4-C5-C6-O7 -121°; C5-C6-O8-H18 179°, 1.21

CON1C[C@H](CO)CC1=O:

1: C1-O2-N3-C4 129°; C4-C5-C6-O7 64°; C5-C6-O7-H19 -178°, 0.00
2: C1-O2-N3-C4 -130°; C4-C5-C6-O7 60°; C5-C6-O7-H19 -180°, 0.17
3: C1-O2-N3-C4 -130°; C4-C5-C6-O7 58°; C5-C6-O7-H19 69°, 2.23
4: C1-O2-N3-C4 -132°; C4-C5-C6-O7 178°; C5-C6-O7-H19 179°, 2.41
5: C1-O2-N3-C4 -131°; C4-C5-C6-O7 176°; C5-C6-O7-H19 68°, 3.77

CON1C[C@H](F)CC1=O:

1: C1-O2-N3-C4 126°, 0.00
2: C1-O2-N3-C4 -130°, 3.38
3: C1-O2-N3-C4 -115°, 5.62
4: C1-O2-N3-C4 92°, 7.41

17
CON1C[C@H](F)CC1=O conformer 1, 0.00 kJ/mol
C 1.296 -1.193 1.999
O -0.015 -1.146 1.433
N -0.012 -0.289 0.349
C -0.496 -0.820 -0.906
C -0.507 0.428 -1.779
F 0.742 0.568 -2.371
C -0.732 1.578 -0.809
C -0.323 1.036 0.549
O -0.267 1.625 1.602
H 2.010 -1.573 1.270
H 1.591 -0.205 2.344
H 1.218 -1.875 2.841
H -1.499 -1.243 -0.797
H 0.177 -1.575 -1.305
H -1.236 0.373 -2.583
H -1.786 1.852 -0.753
H -0.160 2.460 -1.083

17
CON1C[C@H](F)CC1=O conformer 2, 3.38 kJ/mol
C -2.521 0.115 0.936
O -1.200 -0.223 1.355
N -0.326 -0.072 0.290
C 0.558 -1.191 0.030
C 1.450 -0.593 -1.054
F 2.690 -1.202 -1.053
C 1.540 0.883 -0.700
C 0.290 1.153 0.120
O -0.113 2.208 0.541
H -3.146 -0.040 1.811
H -2.840 -0.538 0.125
H -2.563 1.157 0.626
H 1.153 -1.449 0.910
H -0.003 -2.061 -0.299
H 1.016 -0.745 -2.040
H 1.617 1.551 -1.552
H 2.397 1.048 -0.047

17
CON1C[C@H](F)CC1=O conformer 3, 5.62 kJ/mol
C -1.478 2.145 -0.409
O -0.147 1.854 0.028
N 0.062 0.496 0.017
C 0.302 -0.193 1.262
C 0.966 -1.486 0.791
F 2.343 -1.334 0.900
C 0.608 -1.614 -0.681
C 0.305 -0.195 -1.130
O 0.235 0.238 -2.258
H -2.206 1.678 0.254
H -1.617 1.807 -1.434
H -1.565 3.226 -0.355
H 0.982 0.373 1.896
H -0.626 -0.382 1.804
H 0.692 -2.346 1.396
H 1.424 -2.040 -1.257
H -0.281 -2.228 -0.826

17
CON1C[C@H](F)CC1=O conformer 4, 7.41 kJ/mol
C -0.298 1.959 1.565
O 0.887 1.243 1.199
N 0.573 0.183 0.383
C 0.591 0.355 -1.053
C 0.363 -1.084 -1.512
F -0.312 -1.106 -2.717
C -0.444 -1.729 -0.396
C -0.117 -0.905 0.840
O -0.418 -1.133 1.988
H -0.954 1.322 2.155
H -0.813 2.326 0.676
H 0.049 2.798 2.160
H -0.223 0.993 -1.409
H 1.543 0.768 -1.377
H 1.313 -1.594 -1.665
H -1.509 -1.615 -0.602
H -0.231 -2.781 -0.236

CON1C[C@H](c2ccccc2)CC1=O:

1: C1-O2-N3-C4 -133°; C4-C5-C6-C7 119°, 0.00
2: C1-O2-N3-C4 129°; C4-C5-C6-C7 106°, 2.15
3: C1-O2-N3-C4 92°; C4-C5-C6-C7 -61°, 4.86
4: C1-O2-N3-C4 -97°; C4-C5-C6-C7 122°, 6.74

CS(=O)(=O)[C@H]1CC(=O)N(C#N)C1:

1: C1-S2-C5-C6 -58°, 0.00
2: C1-S2-C5-C6 67°, 0.59
3: C1-S2-C5-C6 179°, 2.42
4: C1-S2-C5-C6 70°, 4.61
5: C1-S2-C5-C6 174°, 6.09